# Torsional profiles (calculated, gas phase, the rest relaxed at each angle, atoms numbered as in the SMILES, hydrogens last, from a machine-learned potential, ±0.4 kJ/mol)

## C=C/C(CCl)=N/C

C2-C3-C4-Cl5 angle (degrees)  torsional energy (kJ/mol)
0                             24.1
30                            17.2
60                            5.3
90                            0.0
120                           4.0
150                           17.7
180                           24.4
210                           17.7
240                           4.0
270                           0.0
300                           5.3
330                           17.2

## COC(=O)[C@@H]1CSCS1

O2-C3-C5-C6 angle (degrees)  torsional energy (kJ/mol)
0                            8.0
30                           5.2
60                           6.0
90                           10.7
120                          10.4
150                          6.5
180                          1.0
210                          0.7
240                          4.7
270                          10.0
300                          9.5
330                          9.2

## O=[N+]([O-])c1ccc(-n2cccc2)cc1

C6-C7-N8-C9 angle (degrees)  torsional energy (kJ/mol)
0                            3.4
30                           0.0
60                           5.5
90                           13.1
120                          5.5
150                          0.0
180                          3.4
210                          0.0
240                          5.5
270                          13.1
300                          5.5
330                          0.0

## CC[C@@H]([SiH3])Cl

C1-C2-C3-Si4 angle (degrees)  torsional energy (kJ/mol)
0                             21.3
30                            12.1
60                            2.6
90                            6.0
120                           14.9
150                           6.4
180                           0.0
210                           10.3
240                           22.5
270                           12.2
300                           2.3
330                           8.3

## O=C1NC[C@@H]1C1CC1

C4-C5-C6-C7 angle (degrees)  torsional energy (kJ/mol)
0                            17.5
30                           6.5
60                           8.0
90                           15.3
120                          13.5
150                          5.5
180                          4.8
210                          12.4
240                          13.1
270                          3.0
300                          0.8
330                          11.9